# Calculated proton affinities (gas phase, 298.15 K, ±0.02 eV)

## COC(=O)C1C=CC=C1

| ion formed | atom | proton affinity (eV) |
| --- | --- | --- |
| COC(=[OH+])C1C=CC=C1 | O | 8.795 |
| C[OH+]C(=O)C1C=CC=C1 | O | 7.965 |

## COC1C=CC=C1

| ion formed | atom | proton affinity (eV) |
| --- | --- | --- |
| C[OH+]C1C=CC=C1 | O | 8.446 |